# Reaction energies (computed, isolated molecules, 298.15 K, ±0.03 eV)

reaction	type	reaction enthalpy (eV)	Gibbs energy of reaction (eV)
C=CCC(C)OC(=O)C[N+](=O)[O-] + C → C=CCCOC(=O)C[N+](=O)[O-] + CC	exchange of groups with methane	0.317	0.274
C=CCC(C)OC(=O)C[N+](=O)[O-] + O → CC(O)CC(C)OC(=O)C[N+](=O)[O-]	addition of water to the C=C bond	-0.500	0.032